Heats of reaction, computed (gas phase, 298.15 K, ±2 to 6 kJ/mol)

reaction: type | reaction enthalpy (kJ/mol)
Sc1nc(C2CC2)cs1 + ClCl = Sc1nc(C2(Cl)CC2)cs1 + Cl: chlorination of a saturated carbon | -126.1
Sc1nc(C2CC2)cs1 + ClCl = Sc1nc(C2CC2Cl)cs1 + Cl: chlorination of a saturated carbon | -125.4
Sc1nc(C2CC2)cs1 + O[N+](=O)[O-] = O=[N+]([O-])c1sc(S)nc1C1CC1 + O: nitration of the aromatic ring with nitric acid | -113.6
Sc1nc(C2CC2)cs1 + ClCl = Sc1nc(C2CC2)c(Cl)s1 + Cl: chlorination of the aromatic ring | -111.2
Sc1nc(C2CC2)cs1 + [H][H] = CCCc1csc(S)n1: opening of the three-membered ring with hydrogen | -154.8
Sc1nc(C2CC2)cs1 + [H][H] = CC(C)c1csc(S)n1: opening of the three-membered ring with hydrogen | -160.2
COCCc1cccc(C)c1 + C = CCOC + Cc1cccc(C)c1: exchange of groups with methane | 11.4
COCCc1cccc(C)c1 + ClCl = COCCc1ccc(Cl)c(C)c1 + Cl: chlorination of the aromatic ring | -126.9
COCCc1cccc(C)c1 + O[N+](=O)[O-] = COCCc1cc(C)cc([N+](=O)[O-])c1 + O: nitration of the aromatic ring with nitric acid | -131.7
COCCc1cccc(C)c1 + O[N+](=O)[O-] = COCCc1cc(C)ccc1[N+](=O)[O-] + O: nitration of the aromatic ring with nitric acid | -123.2
COCCc1cccc(C)c1 + ClCl = COCCc1cc(C)cc(Cl)c1 + Cl: chlorination of the aromatic ring | -124.8
COCCc1cccc(C)c1 + ClCl = COCC(Cl)c1cccc(C)c1 + Cl: chlorination of a saturated carbon | -120.9
COCCc1cccc(C)c1 + ClCl = COC(Cl)Cc1cccc(C)c1 + Cl: chlorination of a saturated carbon | -146.1
CCCC(O)CCc1ccccc1 + C = CC(O)CCc1ccccc1 + CCC: exchange of groups with methane | 8.9
CCCC(O)CCc1ccccc1 + ClCl = CC(Cl)CC(O)CCc1ccccc1 + Cl: chlorination of a saturated carbon | -132.1
CCCC(O)CCc1ccccc1 = CCCC=CCc1ccccc1 + O: loss of water | 42.9
CCCC(O)CCc1ccccc1 = CCC=CCCc1ccccc1 + O: loss of water | 41.5
CCCC(O)CCc1ccccc1 + C = CCCCO + CCCc1ccccc1: exchange of groups with methane | 29.4
CCCC(O)CCc1ccccc1 + O[N+](=O)[O-] = CCCC(O)CCc1ccc([N+](=O)[O-])cc1 + O: nitration of the aromatic ring with nitric acid | -129.2
CCCC(O)CCc1ccccc1 = CCCC(=O)CCc1ccccc1 + [H][H]: loss of hydrogen from the alcohol | 53.0
CCCC(O)CCc1ccccc1 + ClCl = CCCC(O)CCc1ccc(Cl)cc1 + Cl: chlorination of the aromatic ring | -124.4
CC(=O)Nc1cc2c(Cl)noc2c(C(=CC#N)S(N)(=O)=O)c1C=O + O[N+](=O)[O-] = CC(=O)Nc1c(C=O)c(C(=CC#N)S(N)(=O)=O)c2onc(Cl)c2c1[N+](=O)[O-] + O: nitration of the aromatic ring with nitric acid | -64.1
CC(=O)Nc1cc2c(Cl)noc2c(C(=CC#N)S(N)(=O)=O)c1C=O + OO = CC(=O)Nc1cc2c(Cl)noc2c(C(=CC#N)S(N)(=O)=O)c1C(=O)O + O: oxidation of the C(=O)-H group with hydrogen peroxide | -334.6
CC(=O)Nc1cc2c(Cl)noc2c(C(=CC#N)S(N)(=O)=O)c1C=O + CO = COC(O)c1c(NC(C)=O)cc2c(Cl)noc2c1C(=CC#N)S(N)(=O)=O: addition of methanol to the carbonyl group | -45.8
CC(=O)Nc1cc2c(Cl)noc2c(C(=CC#N)S(N)(=O)=O)c1C=O + C=CC=C = CC(=O)Nc1cc2c(Cl)noc2c(C2(S(N)(=O)=O)CC=CCC2C#N)c1C=O: Diels-Alder reaction with 1,3-butadiene | -121.4
CC(=O)Nc1cc2c(Cl)noc2c(C(=CC#N)S(N)(=O)=O)c1C=O + Cl = CC(=O)Nc1cc2c(Cl)noc2c(C(C(Cl)C#N)S(N)(=O)=O)c1C=O: addition of hydrogen chloride to the C=C bond | -13.7
CC(=O)Nc1cc2c(Cl)noc2c(C(=CC#N)S(N)(=O)=O)c1C=O + BrBr = CC(=O)Nc1cc2c(Cl)noc2c(C(Br)(C(Br)C#N)S(N)(=O)=O)c1C=O: addition of bromine to the C=C bond | -31.5
CC(=O)Nc1cc2c(Cl)noc2c(C(=CC#N)S(N)(=O)=O)c1C=O + Br = CC(=O)Nc1cc2c(Cl)noc2c(C(C(Br)C#N)S(N)(=O)=O)c1C=O: addition of hydrogen bromide to the C=C bond | -26.2
CC(=O)Nc1cc2c(Cl)noc2c(C(=CC#N)S(N)(=O)=O)c1C=O + Cl = CC(=O)Nc1cc2c(Cl)noc2c(C(Cl)(CC#N)S(N)(=O)=O)c1C=O: addition of hydrogen chloride to the C=C bond | -8.1
NC(=O)CN=CCC=O + C = CC(N)=O + CN=CCC=O: exchange of groups with methane | 20.1
NC(=O)CN=CCC=O + C = CC=NCC(N)=O + CC=O: exchange of groups with methane | 0.9
NC(=O)CN=CCC=O + [H][H] = NC(=O)CN=CCCO: hydrogenation of the C=O bond | -85.5
NC(=O)CN=CCC=O + O = N + O=CCC=NCC(=O)O: hydrolysis of the C(=O)-N bond | 15.7
NC(=O)CN=CCC=O + ClCl = NC(=O)C(Cl)N=CCC=O + Cl: chlorination of a saturated carbon | -110.5
NC(=O)CN=CCC=O + [H][H] = NC(=O)CNCCC=O: hydrogenation of the C=N bond | -95.9
NC(=O)CN=CCC=O + CO = COC(O)CC=NCC(N)=O: addition of methanol to the carbonyl group | -56.1
NC(=O)CN=CCC=O + C#N = N#CC(O)CC=NCC(N)=O: addition of hydrogen cyanide to the carbonyl group | -63.8
COC(=O)CC(C)(C)c1ccccc1 + C = COC(=O)CC(C)C + Cc1ccccc1: exchange of groups with methane | 9.5
COC(=O)CC(C)(C)c1ccccc1 + O[N+](=O)[O-] = COC(=O)CC(C)(C)c1ccc([N+](=O)[O-])cc1 + O: nitration of the aromatic ring with nitric acid | -130.0
COC(=O)CC(C)(C)c1ccccc1 + C = CC + COC(=O)CC(C)c1ccccc1: exchange of groups with methane | 11.5
COC(=O)CC(C)(C)c1ccccc1 + ClCl = CC(C)(CC(=O)OCCl)c1ccccc1 + Cl: chlorination of a saturated carbon | -119.1
COC(=O)CC(C)(C)c1ccccc1 + O = CC(C)(CC(=O)O)c1ccccc1 + CO: hydrolysis of the C(=O)-O bond | 23.0
COC(=O)CC(C)(C)c1ccccc1 + ClCl = COC(=O)C(Cl)C(C)(C)c1ccccc1 + Cl: chlorination of a saturated carbon | -110.6
COC(=O)CC(C)(C)c1ccccc1 + O[N+](=O)[O-] = COC(=O)CC(C)(C)c1ccccc1[N+](=O)[O-] + O: nitration of the aromatic ring with nitric acid | -102.9
COC(=O)CC(C)(C)c1ccccc1 + ClCl = COC(=O)CC(C)(C)c1cccc(Cl)c1 + Cl: chlorination of the aromatic ring | -124.8
CCc1cccc(CCN)c1 + ClCl = CCc1cc(CCN)ccc1Cl + Cl: chlorination of the aromatic ring | -125.9
CCc1cccc(CCN)c1 + O[N+](=O)[O-] = CCc1cccc(CCN)c1[N+](=O)[O-] + O: nitration of the aromatic ring with nitric acid | -116.4
CCc1cccc(CCN)c1 + ClCl = CCc1cccc(C(Cl)CN)c1 + Cl: chlorination of a saturated carbon | -127.3
CCc1cccc(CCN)c1 + ClCl = CCc1cc(Cl)cc(CCN)c1 + Cl: chlorination of the aromatic ring | -124.6
CCc1cccc(CCN)c1 + O[N+](=O)[O-] = CCc1cc(CCN)cc([N+](=O)[O-])c1 + O: nitration of the aromatic ring with nitric acid | -131.2
CCc1cccc(CCN)c1 + ClCl = CCc1cccc(CC(N)Cl)c1 + Cl: chlorination of a saturated carbon | -151.7
CCc1cccc(CCN)c1 + C = CC + Cc1cccc(CCN)c1: exchange of groups with methane | 11.3
CC(=O)CNS(=O)(=O)COC(C)=O + ClCl = CC(=O)CNS(=O)(=O)C(Cl)OC(C)=O + Cl: chlorination of a saturated carbon | -101.4
CC(=O)CNS(=O)(=O)COC(C)=O + [H][H] = CC(=O)OCS(=O)(=O)NCC(C)O: hydrogenation of the C=O bond | -59.3
CC(=O)CNS(=O)(=O)COC(C)=O + NO = CC(=O)OCS(=O)(=O)NCC(C)=NO + O: oxime formation | -30.6
CC(=O)CNS(=O)(=O)COC(C)=O + CO = COC(C)(O)CNS(=O)(=O)COC(C)=O: addition of methanol to the carbonyl group | -24.0
CC(=O)CNS(=O)(=O)COC(C)=O + C#N = CC(=O)OCS(=O)(=O)NCC(C)(O)C#N: addition of hydrogen cyanide to the carbonyl group | -45.2
CC(=O)CNS(=O)(=O)COC(C)=O + CN = CN=C(C)CNS(=O)(=O)COC(C)=O + O: imine formation with methylamine | -7.2
CC(=O)CNS(=O)(=O)COC(C)=O + O = CC(=O)CNS(=O)(=O)CO + CC(=O)O: hydrolysis of the C(=O)-O bond | 8.9
CC(=O)CNS(=O)(=O)COC(C)=O + C = CC=O + CCNS(=O)(=O)COC(C)=O: exchange of groups with methane | 49.5